Reaction enthalpies from bond strengths, computed (isolated molecules, 298.15 K, bond dissociation enthalpies in kcal/mol, machine-learned potential, ±0.4 kcal/mol)

CCC=S + chlorine, ClCl → S=CCCl + chloromethane, CCl
Broken: C-C in CCC=S 70.1, Cl-Cl in chlorine, ClCl 57.8
Formed: C-Cl in S=CCCl 62.6, C-Cl in chloromethane, CCl 83.6
ΔH = 127.9 - 146.2 = -18.3 kcal/mol